# Heats of reaction (calculated, isolated molecules, 298.15 K, ±2 to 4 kJ/mol)

reaction	type	heat of reaction (kJ/mol)
COC(=O)C(C)(C)CC(C)C + ClCl (chlorine) → CC(C)CC(C)(C)C(=O)OCCl + Cl (hydrogen chloride)	chlorination of a saturated carbon	-114.2
O=C(O)CC1CCC=C1CO + [H][H] (hydrogen) → O=C(O)CC1CCCC1CO	hydrogenation of the C=C bond	-104.9
C#Cc1ccnc(F)c1 + ClCl (chlorine) → C#Cc1ccnc(F)c1Cl + Cl (hydrogen chloride)	chlorination of the aromatic ring	-105.6
CC(=O)NC(O)C(=O)OCC=O + O (water) → CC(=O)O (acetic acid) + NC(O)C(=O)OCC=O	hydrolysis of the C(=O)-N bond	15.1
OOCS + CSC (dimethyl sulfide) → OCS + CS(C)=O (dimethyl sulfoxide)	oxidation of dimethyl sulfide by the hydroperoxide	-188.0
Oc1cccc(C=CN2CCCN2)n1 + O[N+](=O)[O-] (nitric acid) → O=[N+]([O-])c1cc(O)nc(C=CN2CCCN2)c1 + O (water)	nitration of the aromatic ring with nitric acid	-126.5
CS(=O)(=O)C(N)C(=O)OCC=O + O (water) → CS(=O)(=O)C(N)C(=O)O + O=CCO	hydrolysis of the C(=O)-O bond	5.4
OOCC=CC1CC1 + C (methane) → CC=CC1CC1 + COO (methyl hydroperoxide)	exchange of groups with methane	22.3
O=CC=Cc1ccc(F)cc1 + Br (hydrogen bromide) → O=CC(Br)Cc1ccc(F)cc1	addition of hydrogen bromide to the C=C bond	-40.7
CC(=O)NC1CCC(Oc2ccccc2)C1=O + O[N+](=O)[O-] (nitric acid) → CC(=O)NC1CCC(Oc2cccc([N+](=O)[O-])c2)C1=O + O (water)	nitration of the aromatic ring with nitric acid	-124.8
N#Cc1ccc(CC(O)C#N)cc1 + ClCl (chlorine) → N#Cc1ccc(CC(O)C#N)c(Cl)c1 + Cl (hydrogen chloride)	chlorination of the aromatic ring	-117.5
C=C(CC#N)C1CC1 + O (water) → N#CCC(CO)C1CC1	addition of water to the C=C bond	-37.5